Bond strengths (computed, gas phase, 298.15 K, some bonds left out, machine-learned potential, ±0.4 kcal/mol)

CC(=N)OCO:

{"bond": "C-O", "radicals_formed": "CC(=N)[O] + [CH2]O", "bond_dissociation_enthalpy_kcal_per_mol": 85.2}
{"bond": "C-C", "radicals_formed": "methyl radical ([CH3]) + N=[C]OCO", "bond_dissociation_enthalpy_kcal_per_mol": 96.3}
{"bond": "C-H", "radicals_formed": "[CH2]C(=N)OCO + hydrogen atom ([H])", "bond_dissociation_enthalpy_kcal_per_mol": 96.4}
{"bond": "C-H", "radicals_formed": "CC(=N)O[CH]O + hydrogen atom ([H])", "bond_dissociation_enthalpy_kcal_per_mol": 97.4}
{"bond": "C-O", "radicals_formed": "C[C]=N + [O]CO", "bond_dissociation_enthalpy_kcal_per_mol": 98.5}
{"bond": "N-H", "radicals_formed": "CC(=[N])OCO + hydrogen atom ([H])", "bond_dissociation_enthalpy_kcal_per_mol": 99.8}
{"bond": "C-O", "radicals_formed": "[CH2]OC(C)=N + hydroxyl radical ([OH])", "bond_dissociation_enthalpy_kcal_per_mol": 101.8}
{"bond": "O-H", "radicals_formed": "CC(=N)OC[O] + hydrogen atom ([H])", "bond_dissociation_enthalpy_kcal_per_mol": 108.3}

CC(=N)OCOC(C)=O:

{"bond": "C-O", "radicals_formed": "CC(=N)[O] + [CH2]OC(C)=O", "bond_dissociation_enthalpy_kcal_per_mol": 80.8}
{"bond": "C-O", "radicals_formed": "[CH2]OC(C)=N + CC([O])=O", "bond_dissociation_enthalpy_kcal_per_mol": 89.5}
{"bond": "C-C", "radicals_formed": "CC(=N)OCO[C]=O + methyl radical ([CH3])", "bond_dissociation_enthalpy_kcal_per_mol": 93.6}
{"bond": "C-O", "radicals_formed": "C[C]=N + CC(=O)OC[O]", "bond_dissociation_enthalpy_kcal_per_mol": 94.6}
{"bond": "C-C", "radicals_formed": "methyl radical ([CH3]) + CC(=O)OCO[C]=N", "bond_dissociation_enthalpy_kcal_per_mol": 96.0}
{"bond": "C-O", "radicals_formed": "CC(=N)OC[O] + acetyl radical (C[C]=O)", "bond_dissociation_enthalpy_kcal_per_mol": 96.1}
{"bond": "C-H", "radicals_formed": "[CH2]C(=N)OCOC(C)=O + hydrogen atom ([H])", "bond_dissociation_enthalpy_kcal_per_mol": 96.5}
{"bond": "N-H", "radicals_formed": "CC(=[N])OCOC(C)=O + hydrogen atom ([H])", "bond_dissociation_enthalpy_kcal_per_mol": 98.4}
{"bond": "C-H", "radicals_formed": "[CH2]C(=O)OCOC(C)=N + hydrogen atom ([H])", "bond_dissociation_enthalpy_kcal_per_mol": 98.5}
{"bond": "C-H", "radicals_formed": "CC(=N)O[CH]OC(C)=O + hydrogen atom ([H])", "bond_dissociation_enthalpy_kcal_per_mol": 100.1}

CC(=N)OCS(C)=O:

{"bond": "C-S", "radicals_formed": "[CH2]OC(C)=N + C[S]=O", "bond_dissociation_enthalpy_kcal_per_mol": 50.4}
{"bond": "C-S", "radicals_formed": "CC(=N)OC[S]=O + methyl radical ([CH3])", "bond_dissociation_enthalpy_kcal_per_mol": 53.9}
{"bond": "C-O", "radicals_formed": "CC(=N)[O] + [CH2]S(C)=O", "bond_dissociation_enthalpy_kcal_per_mol": 76.8}
{"bond": "C-H", "radicals_formed": "[CH2]C(=N)OCS(C)=O + hydrogen atom ([H])", "bond_dissociation_enthalpy_kcal_per_mol": 96.4}
{"bond": "C-C", "radicals_formed": "methyl radical ([CH3]) + CS(=O)CO[C]=N", "bond_dissociation_enthalpy_kcal_per_mol": 96.7}
{"bond": "C-H", "radicals_formed": "CC(=N)O[CH]S(C)=O + hydrogen atom ([H])", "bond_dissociation_enthalpy_kcal_per_mol": 98.3}
{"bond": "N-H", "radicals_formed": "CC(=[N])OCS(C)=O + hydrogen atom ([H])", "bond_dissociation_enthalpy_kcal_per_mol": 99.4}
{"bond": "C-H", "radicals_formed": "[CH2]S(=O)COC(C)=N + hydrogen atom ([H])", "bond_dissociation_enthalpy_kcal_per_mol": 100.8}

CC(=N)OC[SiH3]:

{"bond": "C-O", "radicals_formed": "CC(=N)[O] + [CH2][SiH3]", "bond_dissociation_enthalpy_kcal_per_mol": 73.1}
{"bond": "C-Si", "radicals_formed": "[CH2]OC(C)=N + [SiH3]", "bond_dissociation_enthalpy_kcal_per_mol": 81.2}
{"bond": "C-O", "radicals_formed": "C[C]=N + [O]C[SiH3]", "bond_dissociation_enthalpy_kcal_per_mol": 90.7}
{"bond": "C-H", "radicals_formed": "CC(=N)O[CH][SiH3] + hydrogen atom ([H])", "bond_dissociation_enthalpy_kcal_per_mol": 90.9}
{"bond": "Si-H", "radicals_formed": "CC(=N)OC[SiH2] + hydrogen atom ([H])", "bond_dissociation_enthalpy_kcal_per_mol": 92.7}
{"bond": "C-C", "radicals_formed": "methyl radical ([CH3]) + N=[C]OC[SiH3]", "bond_dissociation_enthalpy_kcal_per_mol": 95.4}
{"bond": "C-H", "radicals_formed": "[CH2]C(=N)OC[SiH3] + hydrogen atom ([H])", "bond_dissociation_enthalpy_kcal_per_mol": 96.3}
{"bond": "N-H", "radicals_formed": "CC(=[N])OC[SiH3] + hydrogen atom ([H])", "bond_dissociation_enthalpy_kcal_per_mol": 98.3}

CCC(=N)OC:

{"bond": "C-O", "radicals_formed": "CCC(=N)[O] + methyl radical ([CH3])", "bond_dissociation_enthalpy_kcal_per_mol": 77.5}
{"bond": "C-C", "radicals_formed": "methyl radical ([CH3]) + [CH2]C(=N)OC", "bond_dissociation_enthalpy_kcal_per_mol": 83.5}
{"bond": "C-C", "radicals_formed": "ethyl radical ([CH2]C) + CO[C]=N", "bond_dissociation_enthalpy_kcal_per_mol": 93.7}
{"bond": "C-H", "radicals_formed": "C[CH]C(=N)OC + hydrogen atom ([H])", "bond_dissociation_enthalpy_kcal_per_mol": 94.5}
{"bond": "C-O", "radicals_formed": "CC[C]=N + methoxy radical (C[O])", "bond_dissociation_enthalpy_kcal_per_mol": 97.6}
{"bond": "N-H", "radicals_formed": "CCC(=[N])OC + hydrogen atom ([H])", "bond_dissociation_enthalpy_kcal_per_mol": 98.0}
{"bond": "C-H", "radicals_formed": "[CH2]OC(=N)CC + hydrogen atom ([H])", "bond_dissociation_enthalpy_kcal_per_mol": 99.0}
{"bond": "C-H", "radicals_formed": "[CH2]CC(=N)OC + hydrogen atom ([H])", "bond_dissociation_enthalpy_kcal_per_mol": 101.2}

CCC(=N)OCC#N:

{"bond": "C-O", "radicals_formed": "CCC(=N)[O] + [CH2]C#N", "bond_dissociation_enthalpy_kcal_per_mol": 67.8}
{"bond": "C-C", "radicals_formed": "methyl radical ([CH3]) + [CH2]C(=N)OCC#N", "bond_dissociation_enthalpy_kcal_per_mol": 83.8}
{"bond": "C-H", "radicals_formed": "CCC(=N)O[CH]C#N + hydrogen atom ([H])", "bond_dissociation_enthalpy_kcal_per_mol": 90.0}
{"bond": "C-H", "radicals_formed": "C[CH]C(=N)OCC#N + hydrogen atom ([H])", "bond_dissociation_enthalpy_kcal_per_mol": 91.9}
{"bond": "C-C", "radicals_formed": "ethyl radical ([CH2]C) + N#CCO[C]=N", "bond_dissociation_enthalpy_kcal_per_mol": 95.7}
{"bond": "C-O", "radicals_formed": "CC[C]=N + N#CC[O]", "bond_dissociation_enthalpy_kcal_per_mol": 99.1}
{"bond": "N-H", "radicals_formed": "CCC(=[N])OCC#N + hydrogen atom ([H])", "bond_dissociation_enthalpy_kcal_per_mol": 99.4}
{"bond": "C-H", "radicals_formed": "[CH2]CC(=N)OCC#N + hydrogen atom ([H])", "bond_dissociation_enthalpy_kcal_per_mol": 102.3}
{"bond": "C-C", "radicals_formed": "[CH2]OC(=N)CC + [C]#N", "bond_dissociation_enthalpy_kcal_per_mol": 115.3}